## Conformers (calculated, gas phase, atoms numbered as in the SMILES, hydrogens last, ±0.1 kcal/mol)

### C(=N/c1nnno1)/[C@@]12CCCC[C@@H]1[C@@H]1N[C@H]1CC2

| conformer | shape | energy above the lowest (kcal/mol) |
| --- | --- | --- |
| 1 | C1-N2-C3-N4 -65°; N2-C1-C8-C9 -160° | 0.00 |
| 2 | C1-N2-C3-N4 76°; N2-C1-C8-C9 37° | 1.26 |
| 3 | C1-N2-C3-N4 68°; N2-C1-C8-C9 167° | 1.46 |
| 4 | C1-N2-C3-N4 -77°; N2-C1-C8-C9 81° | 2.03 |
| 5 | C1-N2-C3-N4 69°; N2-C1-C8-C9 160° | 3.23 |

### C(=N\c1nnno1)/N1CO[C@@H](C[C@@H]2Cc3csnc3C2)C1

| conformer | shape | energy above the lowest (kcal/mol) |
| --- | --- | --- |
| 1 | C1-N2-C3-N4 -2°; N2-C1-N8-C9 -1°; O10-C11-C12-C13 -61°; C11-C12-C13-C14 -62° | 0.00 |
| 2 | C1-N2-C3-N4 -1°; N2-C1-N8-C9 -177°; O10-C11-C12-C13 -61°; C11-C12-C13-C14 -61° | 0.14 |
| 3 | C1-N2-C3-N4 -3°; N2-C1-N8-C9 -1°; O10-C11-C12-C13 179°; C11-C12-C13-C14 -177° | 0.37 |
| 4 | C1-N2-C3-N4 -6°; N2-C1-N8-C9 -179°; O10-C11-C12-C13 -180°; C11-C12-C13-C14 -178° | 0.38 |
| 5 | C1-N2-C3-N4 -3°; N2-C1-N8-C9 2°; O10-C11-C12-C13 -69°; C11-C12-C13-C14 -172° | 0.49 |